# Calculated vibrations (isolated molecules, harmonic)

## OC[C@@H]1C[C@H]1/C=C\C(F)F, C7H10F2O

Harmonic vibrations (cm^-1): 6, 55, 89, 112, 158, 200, 250, 290, 354, 371, 424, 487, 545, 575, 682, 753, 815, 821, 910, 961, 995, 1000, 1041, 1069, 1074, 1076, 1110, 1113, 1136, 1156, 1187, 1227, 1247, 1257, 1288, 1341, 1380, 1404, 1415, 1463, 1479, 1514, 1524, 1715, 3004, 3050, 3140, 3144, 3149, 3154, 3168, 3187, 3232, 3856
Zero-point energy: 4.411 eV
Entropy at 298.15 K (vibrations below 60 cm^-1 counted as 60): 426.0 J/(mol K)
Rotational constants (GHz): 1.773, 0.878, 0.684

## OC[C@@H]1C[C@H]1/C=C\CCl, C7H11ClO

Harmonic vibrations (cm^-1): 48, 68, 123, 125, 164, 224, 300, 340, 368, 398, 489, 502, 630, 676, 777, 816, 830, 899, 932, 969, 987, 994, 1045, 1054, 1075, 1099, 1112, 1131, 1152, 1209, 1234, 1259, 1266, 1300, 1339, 1366, 1409, 1427, 1460, 1502, 1507, 1516, 1690, 3020, 3087, 3106, 3138, 3142, 3151, 3156, 3170, 3187, 3230, 3803
Zero-point energy: 4.587 eV
Entropy at 298.15 K (vibrations below 60 cm^-1 counted as 60): 412.4 J/(mol K)
Rotational constants (GHz): 1.695, 1.078, 0.752

## OC[C@@H]1C[C@@H]1/C=C/F, C6H9FO

Harmonic vibrations (cm^-1): 55, 118, 155, 180, 242, 322, 342, 385, 473, 491, 579, 790, 835, 848, 882, 941, 958, 1004, 1016, 1065, 1080, 1135, 1135, 1165, 1192, 1235, 1247, 1267, 1337, 1352, 1401, 1423, 1448, 1502, 1521, 1724, 3017, 3101, 3142, 3163, 3173, 3183, 3213, 3236, 3818
Zero-point energy: 3.837 eV
Entropy at 298.15 K (vibrations below 60 cm^-1 counted as 60): 378.9 J/(mol K)
Rotational constants (GHz): 3.040, 1.189, 0.930

## OC[C@@H]1C[C@H]1/C=C/F, C6H9FO

Harmonic vibrations (cm^-1): 68, 104, 153, 161, 236, 305, 351, 389, 438, 466, 619, 804, 832, 837, 904, 944, 960, 994, 1052, 1073, 1108, 1118, 1128, 1166, 1181, 1225, 1245, 1289, 1330, 1341, 1374, 1417, 1456, 1508, 1517, 1726, 3001, 3102, 3128, 3143, 3176, 3176, 3220, 3237, 3829
Zero-point energy: 3.833 eV
Entropy at 298.15 K (vibrations below 60 cm^-1 counted as 60): 380.9 J/(mol K)
Rotational constants (GHz): 3.528, 1.037, 0.864